Heats of reaction, calculated (gas phase, 298.15 K, ±3 kJ/mol)

{"reaction": "CSCC#COC(F)(F)F + ClCl → FC(F)(F)OC#CCSCCl + Cl", "delta_h_kj_per_mol": -115.2, "gibbs_energy_of_reaction_kj_per_mol": -111.0}
{"reaction": "CSCC#COC(F)(F)F + [H][H] → CSCC=COC(F)(F)F", "delta_h_kj_per_mol": -236.1, "gibbs_energy_of_reaction_kj_per_mol": -196.5}